## Reaction energies (calculated, gas phase, 298.15 K, from a machine-learned potential, ±0.03 eV)

| reaction | reaction enthalpy (eV) | ΔG (eV) |
| --- | --- | --- |
| CS(=O)(=O)C1CC(C#N)OC1=O + methane, C = hydrogen cyanide, C#N + CC1CC(S(C)(=O)=O)C(=O)O1 | -0.028 | -0.039 |
| C#CCCCCCC(N)=O + chlorine, ClCl = C#CCCCCC(Cl)C(N)=O + hydrogen chloride, Cl | -1.281 | -1.243 |